**Tautomers, calculated (gas phase, 298.15 K, ±1.2 kJ/mol)**

tautomer A	tautomer B	ΔH (A to B) (kJ/mol)	ΔG (A to B) (kJ/mol)
OC(=S)CCF	O=C(S)CCF	-17.2	-18.9
OC(S)=CCF	O=C(S)CCF	-73.9	-72.2
OCCC(O)=S	O=C(S)CCO	-16.4	-17.9
OCC=C(O)S	O=C(S)CCO	-74.7	-73.3
OC(=S)CS	O=C(S)CS	-15.6	-17.7
OC(S)=CS	O=C(S)CS	-52.2	-53.6
OC(S)C=S	O=C(S)CS	-73.6	-76.5
O=C(S)C=[N+]([O-])O	O=C(S)C[N+](=O)[O-]	-15.6	-21.1
[O-][N+](O)=CC(O)=S	O=C(S)C[N+](=O)[O-]	-35.3	-40.4
O=[N+]([O-])CC(O)=S	O=C(S)C[N+](=O)[O-]	-15.1	-17.0
O=[N+]([O-])C=C(O)S	O=C(S)C[N+](=O)[O-]	-18.8	-22.6